## Computed molecules in contact (gas phase, best geometry found, against the relaxed molecules far apart, from a machine-learned potential, ±0.004 eV)

pair	energy gained on contact (eV)	closest contact
[C-]#[N+]CCOC with CC=O (acetaldehyde)	0.219	H···O 2.46 Å
C=CCC(Cl)Cl with CBr (bromomethane)	0.167	Cl···H 2.97 Å
C=C=CC(N)=O with CSC (dimethyl sulfide)	0.233	O···H 2.48 Å
[SiH3]CS with Cl (hydrogen chloride)	0.205	S···H 2.35 Å
CN(C)C (trimethylamine) with C1CCOC1 (tetrahydrofuran)	0.174	H···O 2.50 Å
C#C/C(C)=C/Br with c1cc[nH]c1 (pyrrole)	0.231	H···N 2.68 Å
C=C/C=C(/C)F with N#Cc1ccccc1 (benzonitrile)	0.228	H···N 2.59 Å
CN (methylamine) with c1ccsc1 (thiophene)	0.136	N···H 2.39 Å